Reaction enthalpies from bond strengths (computed, gas phase, 298.15 K, bond dissociation enthalpies in kJ/mol, ±2 kJ/mol)

CSCNC(=O)NCCl + F → CSCNC(=O)NC(F)Cl + [H][H]; broken C-H in CSCNC(=O)NCCl 401, F-H in F 570; formed C-F in CSCNC(=O)NC(F)Cl 465, H-H in [H][H] 435; ΔH 971 - 900 = 71 kJ/mol